Distorted molecules, computed positions (Å) and forces (meV/Å, ±9). Atoms in the order of the SMILES, hydrogens last

# COc1ccc(C/C(=N/O)SC)cc1

Energy above the relaxed shape: 9187 meV

27
positions, forces
C 2.035 0.270 4.035 -8542 -2734 8395
O 0.770 0.505 3.504 -3231 687 -76
C 0.157 -0.145 2.391 15774 -911 2280
C 1.373 -0.725 1.565 -3985 756 4824
C 0.800 -1.254 0.487 15534 -2774 -2022
C -0.228 -1.037 -0.118 -13495 -358 -3554
C -0.698 -1.687 -1.600 2813 1954 3687
C -0.958 -0.431 -2.343 3835 -1616 -723
N -2.084 -0.310 -2.792 -5063 1761 -1170
O -2.261 0.882 -3.581 -4350 -556 -337
S 0.509 0.374 -2.931 664 -3019 429
C 0.040 1.968 -3.042 -832 6157 -107
C -1.305 -0.558 0.818 3648 -2608 -7410
C -0.944 0.138 1.830 -3488 1696 3704
H 2.294 -0.737 4.250 -229 -1179 10
H 1.940 0.839 5.227 333 -1768 -3362
H 2.753 0.689 3.681 8033 5261 -5129
H 2.419 -0.921 1.927 -1561 434 -425
H 1.772 -1.480 -0.298 -2296 -447 1589
H 0.247 -2.178 -1.979 -1406 49 347
H -1.563 -2.270 -1.314 3 -308 -819
H -3.345 0.939 -3.694 4255 -491 487
H -0.756 2.274 -3.873 2295 -682 1654
H 1.048 2.595 -3.099 -2070 -1183 -279
H -0.403 2.338 -2.058 441 -495 -1225
H -2.108 -0.368 0.294 -4875 644 -1850
H -1.607 0.481 2.532 -2204 1730 1080

Bond to hydrogen, length, relaxed length, force on H away from its neighbour:
C1–H15 1.062 1.093 1064
C1–H16 1.324 1.084 -3810
C1–H17 0.904 1.092 10833
C4–H18 1.124 1.079 -1665
C5–H19 1.270 1.082 -2661
C7–H20 1.130 1.091 -1313
C7–H21 1.082 1.090 -53
O10–H22 1.091 0.960 -4302
C12–H23 1.191 1.083 -2864
C12–H24 1.188 1.088 -2366
C12–H25 1.141 1.086 -1388
C13–H26 0.977 1.082 5122
C14–H27 1.025 1.080 2745

# CO/C=C/[C@H](O)S

Energy above the relaxed shape: 1708 meV

15
positions, forces
C 0.634 -0.912 -2.309 3001 -231 -7597
O 1.287 -1.314 -1.252 708 -1069 3654
C 0.932 -0.651 -0.150 -2349 1715 4382
C -0.094 0.342 0.063 3472 -3092 -2210
C -0.426 0.981 1.369 -138 -4058 -287
O 0.169 0.320 2.452 298 -426 603
S -2.182 0.916 1.486 -1158 -2017 -3058
H 1.141 -1.538 -3.274 -1491 1536 2433
H -0.381 -0.983 -2.450 -2632 -762 744
H 0.901 0.099 -2.539 52 957 -229
H 1.400 -1.081 0.793 -333 680 -1524
H -0.547 0.709 -0.836 -463 364 -102
H -0.109 1.936 1.349 1146 3270 383
H -0.249 -0.558 2.576 212 907 -335
H -2.275 1.625 2.486 -327 2227 3142

Bond to hydrogen, length, relaxed length, force on H away from its neighbour:
C1–H8 1.257 1.084 -3234
C1–H9 1.027 1.091 2551
C1–H10 1.071 1.092 966
C3–H11 1.137 1.080 -1658
C4–H12 1.071 1.080 406
C5–H13 1.006 1.088 3456
O6–H14 0.980 0.961 -945
S7–H15 1.229 1.339 3865

# C#C/C(O)=C\C(=O)Cc1ccc(C(F)(F)F)cc1

Energy above the relaxed shape: 11592 meV

27
positions, forces
C 5.167 0.162 -0.629 -4758 -3097 -1223
C 4.073 -0.671 -0.708 15430 12792 1678
C 2.921 -1.092 -0.961 -1622 -8313 748
O 3.200 -2.487 -0.791 -8271 -659 -2482
C 1.716 -0.833 -1.270 -3783 -1379 -1087
C 1.366 0.403 -1.620 2249 10894 -1667
O 2.247 1.466 -1.483 -4161 -4842 -543
C -0.061 0.778 -2.156 2027 2638 6981
C -0.770 0.528 -0.746 -5007 900 3976
C -1.898 -0.387 -0.601 6223 4313 -1099
C -2.690 -0.511 0.400 -5425 -1099 6327
C -2.704 0.352 1.528 5384 123 -397
C -3.219 0.065 2.803 -5069 -3667 3499
F -4.491 -0.603 2.721 1872 176 -406
F -3.588 1.128 3.496 1309 503 436
F -2.476 -0.817 3.647 -931 2132 -1804
C -1.499 1.198 1.744 -3853 -10050 -12458
C -0.900 1.373 0.512 7907 2181 -3851
H 6.086 0.944 -0.799 -2709 -2735 745
H 4.018 -2.530 -0.524 6771 -825 2220
H 0.978 -1.579 -1.483 164 -822 363
H -0.462 -0.023 -2.636 -1340 -1270 -2802
H -0.171 1.944 -2.174 281 -2469 -1419
H -2.095 -0.911 -1.369 -1211 -4207 -5496
H -3.460 -1.354 0.467 1050 1406 -489
H -1.446 1.874 2.298 932 9779 9341
H 0.222 2.309 0.368 -3458 -2404 909

Bond to hydrogen, length, relaxed length, force on H away from its neighbour:
C1–H19 1.219 1.063 -3902
O4–H20 0.862 0.961 7158
C5–H21 1.071 1.080 387
C8–H22 1.016 1.092 2853
C8–H23 1.171 1.087 -2462
C10–H24 0.950 1.082 7012
C11–H25 1.144 1.079 -1772
C17–H26 0.876 1.080 13516
C18–H27 1.468 1.083 -4264

# C=C[C@H](OC/C=C\F)C(=O)OC

Energy above the relaxed shape: 4642 meV

23
positions, forces
C 0.674 -1.520 -2.490 -122 6357 9857
C -0.248 -0.599 -2.115 -1110 -1847 1770
C -0.210 0.036 -0.694 -1035 5414 -3696
O 1.021 0.079 -0.158 584 -5191 -3202
C 1.330 0.830 0.863 -7491 6195 1075
C 2.547 0.582 1.342 6227 -5523 4092
C 3.615 1.261 1.642 -5201 5378 -4403
F 3.427 2.703 1.075 1341 -2881 1793
C -1.335 -0.333 0.166 -2652 -1634 2261
O -1.264 -0.935 1.212 1027 153 -163
O -2.596 0.001 -0.260 4381 2388 -3344
C -3.629 -0.411 0.441 -5518 -2278 736
H 1.595 -1.500 -1.975 804 -505 473
H 0.585 -1.817 -3.327 -884 -4674 -10721
H -1.278 -0.610 -2.584 1425 468 394
H -0.457 1.269 -0.964 150 -2708 624
H 0.524 0.704 1.733 1549 292 -1363
H 1.210 1.908 0.479 227 -859 977
H 2.683 -0.511 1.714 -253 1603 -625
H 4.463 1.086 2.103 3944 -557 1955
H -3.697 -1.561 0.343 -103 1684 848
H -3.692 -0.027 1.464 438 -512 13
H -4.636 -0.002 -0.049 2271 -761 650

Bond to hydrogen, length, relaxed length, force on H away from its neighbour:
C1–H13 1.055 1.079 923
C1–H14 0.893 1.080 11697
C2–H15 1.132 1.082 -1465
C3–H16 1.286 1.099 -2756
C5–H17 1.193 1.093 -2072
C5–H18 1.151 1.093 -1155
C6–H19 1.163 1.080 -1737
C7–H20 0.981 1.079 4428
C12–H21 1.156 1.086 -1741
C12–H22 1.095 1.086 -193
C12–H23 1.192 1.084 -2446

# C=C(C)C[C@H](Br)c1ccc(C#N)cc1

Energy above the relaxed shape: 1549 meV

26
positions, forces
C 2.166 -0.661 -1.363 44 -49 -2371
C 1.885 0.573 -0.951 -418 -1043 508
C 1.497 1.690 -1.820 3474 -1426 -4104
C 1.883 0.850 0.504 1086 -481 1237
C 0.554 1.369 1.098 183 -4246 -688
Br 0.834 1.690 2.931 -12 481 1032
C -0.495 0.211 0.899 -587 4434 -599
C -1.661 0.548 0.202 -267 2729 -934
C -2.656 -0.399 -0.046 -692 3105 -950
C -2.546 -1.674 0.441 1311 243 -63
C -3.565 -2.594 0.194 -345 -1143 -46
N -4.313 -3.451 0.004 -558 -261 -107
C -1.360 -2.022 1.078 554 1977 1265
C -0.406 -1.007 1.415 321 -3923 -310
H 2.163 -0.980 -2.436 -50 722 923
H 2.487 -1.440 -0.734 102 -624 1058
H 2.184 2.528 -1.743 -132 231 380
H 1.637 1.354 -2.957 -430 612 2299
H 0.533 1.973 -1.730 -3098 1103 512
H 2.342 -0.015 1.088 -1270 691 -622
H 2.646 1.571 0.689 487 1157 143
H 0.177 2.213 0.606 -290 1368 -459
H -1.782 1.727 -0.143 128 -3400 719
H -3.525 0.005 -0.617 560 -932 628
H -1.227 -2.965 1.521 64 -1187 187
H 0.521 -1.301 1.891 -165 -140 364

Bond to hydrogen, length, relaxed length, force on H away from its neighbour:
C1–H15 1.119 1.081 -1090
C1–H16 1.051 1.082 1126
C3–H17 1.086 1.092 122
C3–H18 1.194 1.088 -2412
C3–H19 1.009 1.092 3316
C4–H20 1.140 1.089 -1354
C4–H21 1.066 1.093 1156
C5–H22 1.047 1.087 1423
C8–H23 1.234 1.082 -3461
C9–H24 1.116 1.079 -1095
C13–H25 1.050 1.081 1153
C14–H26 1.083 1.081 57

# CN(C)/C=C/CF

Energy above the relaxed shape: 188 meV

17
positions, forces
C -0.654 1.545 -1.573 1691 -1537 529
N -0.710 0.759 -0.311 -677 1625 -1034
C -0.584 1.578 0.880 1276 -1515 -111
C -0.121 -0.454 -0.324 806 -1693 -557
C 0.463 -1.090 0.717 -102 -597 34
C 0.965 -2.503 0.589 -400 1208 -711
F 2.338 -2.534 0.668 995 0 177
H -0.810 0.846 -2.407 -145 418 233
H 0.366 1.989 -1.699 -699 -170 45
H -1.377 2.318 -1.548 -748 611 -67
H 0.473 1.839 1.054 -165 88 11
H -0.907 0.983 1.729 -232 210 155
H -1.150 2.454 0.752 -777 1000 30
H -0.133 -1.007 -1.306 -132 799 1006
H 0.540 -0.654 1.705 -3 139 -103
H 0.611 -3.145 1.365 -400 -412 478
H 0.719 -2.900 -0.389 -288 -173 -112

Bond to hydrogen, length, relaxed length, force on H away from its neighbour:
C1–H8 1.099 1.087 -422
C1–H9 1.120 1.096 -709
C1–H10 1.059 1.088 955
C3–H11 1.103 1.096 -136
C3–H12 1.086 1.089 75
C3–H13 1.051 1.087 1249
C4–H14 1.127 1.085 -1267
C5–H15 1.083 1.081 -38
C6–H16 1.068 1.090 728
C6–H17 1.084 1.090 230